**Calculated electron affinities of radicals (isolated molecules, 298.15 K, from a machine-learned potential, ±0.5 kcal/mol)**

radical: anion | electron affinity (kcal/mol)
N#C[CH]C=C=CCC=O: N#C[CH-]C=C=CCC=O | 47.4
N#CCC=C=C[CH]C=O: N#CCC=C=C[CH-]C=O | 53.4
N#C[CH]C=C=CCc1ccncc1: N#C[CH-]C=C=CCc1ccncc1 | 46.7
N#C[CH]CC=C=CCCO: N#C[CH-]CC=C=CCCO | 44.4
N#CCCC=C=CCC[O]: N#CCCC=C=CCC[O-] | 57.8
N#C[CH]CC=C=COC(F)(F)F: N#C[CH-]CC=C=COC(F)(F)F | 44.3
N#Cc1ccc(C=C=CCC[O])cc1: N#Cc1ccc(C=C=CCC[O-])cc1 | 60.9
[NH]C(=O)C=C=CC[SiH3]: [NH-]C(=O)C=C=CC[SiH3] | 67.5
[NH]C=C=CCc1ccc(N)cc1: [NH-]C=C=CCc1ccc(N)cc1 | 34.5
[NH]c1ccc(CC=C=CN)cc1: [NH-]c1ccc(CC=C=CN)cc1 | 38.0
[NH]CC=C=CC1CO1: [NH-]CC=C=CC1CO1 | 26.9